Acidities, calculated (gas phase, 298.15 K, from a machine-learned potential, ±2 kJ/mol):

O=C(C[N+](=O)[O-])C(F)F

{"ion_formed": "O=C([CH-][N+](=O)[O-])C(F)F", "atom": "C", "deprotonation_enthalpy_kj_per_mol": 1344}
{"ion_formed": "O=C(C[N+](=O)[O-])[C-](F)F", "atom": "C", "deprotonation_enthalpy_kj_per_mol": 1462}

O=C(C[N+](=O)[O-])Oc1ccccc1

{"ion_formed": "O=C([CH-][N+](=O)[O-])Oc1ccccc1", "atom": "C", "deprotonation_enthalpy_kj_per_mol": 1384}

O=C(C[SiH3])CCl

{"ion_formed": "O=C([CH-][SiH3])CCl", "atom": "C", "deprotonation_enthalpy_kj_per_mol": 1443}
{"ion_formed": "O=C([CH-]Cl)C[SiH3]", "atom": "C", "deprotonation_enthalpy_kj_per_mol": 1481}